# Heats of reaction (computed, isolated molecules, 298.15 K, from a machine-learned potential, ±0.8 kcal/mol)

reaction	ΔH (kcal/mol)	ΔG (kcal/mol)	log10 K
C=Cc1ccc(S)nn1 + ClCl ⇌ C=Cc1nnc(S)cc1Cl + Cl	-27.5	-27.0	19.8
C=Cc1ccc(S)nn1 + BrBr ⇌ Sc1ccc(C(Br)CBr)nn1	-26.0	-14.5	10.6
C=Cc1ccc(S)nn1 + O[N+](=O)[O-] ⇌ C=Cc1cc([N+](=O)[O-])c(S)nn1 + O	-21.9	-20.4	14.9
C=Cc1ccc(S)nn1 + Cl ⇌ Sc1ccc(CCCl)nn1	-13.6	-2.9	2.1
C=Cc1ccc(S)nn1 + O ⇌ OCCc1ccc(S)nn1	-9.4	2.2	-1.6
C=Cc1ccc(S)nn1 + Br ⇌ Sc1ccc(CCBr)nn1	-15.8	-4.9	3.6
C=Cc1ccc(S)nn1 + O ⇌ CC(O)c1ccc(S)nn1	-11.3	0.1	-0.1
C=Cc1ccc(S)nn1 + Cl ⇌ CC(Cl)c1ccc(S)nn1	-14.4	-3.7	2.7
COc1cc(CO)ccc1OC(C)=O + ClCl ⇌ COc1c(OC(C)=O)ccc(CO)c1Cl + Cl	-25.6	-25.0	18.4
COc1cc(CO)ccc1OC(C)=O ⇌ COc1cc(C=O)ccc1OC(C)=O + [H][H]	13.3	5.0	-3.7
COc1cc(CO)ccc1OC(C)=O + O[N+](=O)[O-] ⇌ COc1c(OC(C)=O)ccc(CO)c1[N+](=O)[O-] + O	-23.2	-21.3	15.6
COc1cc(CO)ccc1OC(C)=O + O[N+](=O)[O-] ⇌ COc1cc(CO)c([N+](=O)[O-])cc1OC(C)=O + O	-29.8	-27.5	20.1
COc1cc(CO)ccc1OC(C)=O + ClCl ⇌ COc1cc(CO)cc(Cl)c1OC(C)=O + Cl	-27.9	-27.4	20.1
COc1cc(CO)ccc1OC(C)=O + O ⇌ CC(=O)O + COc1cc(CO)ccc1O	-4.0	-5.3	3.9
COc1cc(CO)ccc1OC(C)=O + ClCl ⇌ COc1cc(CO)ccc1OC(=O)CCl + Cl	-23.1	-22.0	16.1
COc1cc(CO)ccc1OC(C)=O + ClCl ⇌ CC(=O)Oc1ccc(CO)cc1OCCl + Cl	-29.6	-28.7	21.1
CC(=O)NCC(C(=O)O)C(F)F + ClCl ⇌ CC(=O)NCC(C(=O)O)C(F)(F)Cl + Cl	-27.4	-27.5	20.1
CC(=O)NCC(C(=O)O)C(F)F ⇌ CC(=O)NCCC(F)F + O=C=O	-7.1	-19.1	14.0
CC(=O)NCC(C(=O)O)C(F)F + O ⇌ CC(=O)O + NCC(C(=O)O)C(F)F	5.3	3.5	-2.5
CC(=O)NCC(C(=O)O)C(F)F + CO ⇌ COC(=O)C(CNC(C)=O)C(F)F + O	-3.7	-3.6	2.6
CC(=O)NCC(C(=O)O)C(F)F + ClCl ⇌ O=C(CCl)NCC(C(=O)O)C(F)F + Cl	-26.0	-25.9	19.0
CC(=O)NCC(C(=O)O)C(F)F + CN ⇌ CNC(=O)C(CNC(C)=O)C(F)F + O	-9.1	-9.2	6.7
CC(=O)NCC(C(=O)O)C(F)F + C ⇌ CC(C(=O)O)C(F)F + CNC(C)=O	5.7	1.1	-0.8
C=CC(NC(C)=O)OCC=CS(C)(=O)=O + Br ⇌ C=CC(NC(C)=O)OCC(Br)CS(C)(=O)=O	-20.2	-8.3	6.1
C=CC(NC(C)=O)OCC=CS(C)(=O)=O + [H][H] ⇌ CCC(NC(C)=O)OCC=CS(C)(=O)=O	-32.7	-23.0	16.8
C=CC(NC(C)=O)OCC=CS(C)(=O)=O + C ⇌ C=CC(NC(C)=O)OCC + C=CS(C)(=O)=O	5.9	2.5	-1.8
C=CC(NC(C)=O)OCC=CS(C)(=O)=O + C=CC=C ⇌ CC(=O)NC(OCC=CS(C)(=O)=O)C1CC=CCC1	-39.3	-24.2	17.7
C=CC(NC(C)=O)OCC=CS(C)(=O)=O + O ⇌ C=CC(N)OCC=CS(C)(=O)=O + CC(=O)O	4.6	3.0	-2.2
C=CC(NC(C)=O)OCC=CS(C)(=O)=O + BrBr ⇌ CC(=O)NC(OCC=CS(C)(=O)=O)C(Br)CBr	-29.3	-16.2	11.8
C=CC(NC(C)=O)OCC=CS(C)(=O)=O + Cl ⇌ C=CC(NC(C)=O)OCCC(Cl)S(C)(=O)=O	-11.3	-0.4	0.3
C=CC(NC(C)=O)OCC=CS(C)(=O)=O + BrBr ⇌ C=CC(NC(C)=O)OCC(Br)C(Br)S(C)(=O)=O	-21.1	-7.3	5.4
O=C(C=CCS)CC1CC1 + BrBr ⇌ O=C(CC1CC1)C(Br)C(Br)CS	-26.0	-13.4	9.8
O=C(C=CCS)CC1CC1 + C#N ⇌ N#CC(O)(C=CCS)CC1CC1	-8.6	2.9	-2.1
O=C(C=CCS)CC1CC1 + O ⇌ OC(O)(C=CCS)CC1CC1	-3.9	8.0	-5.9
O=C(C=CCS)CC1CC1 + C=CC=C ⇌ O=C(CC1CC1)C1CC=CCC1CS	-37.2	-21.6	15.8
O=C(C=CCS)CC1CC1 + [H][H] ⇌ OC(C=CCS)CC1CC1	-13.2	-4.5	3.3
O=C(C=CCS)CC1CC1 + Br ⇌ O=C(CC(Br)CS)CC1CC1	-17.2	-5.7	4.2
O=C(C=CCS)CC1CC1 + C ⇌ C=CC(=O)CC1CC1 + CCS	5.7	3.6	-2.6
O=C(C=CCS)CC1CC1 + O ⇌ O=C(CC(O)CS)CC1CC1	-11.1	0.8	-0.6
O=C1NC(CF)C1C(F)F + C ⇌ CC1C(=O)NC1CF + FCF	6.5	4.7	-3.4
O=C1NC(CF)C1C(F)F + C ⇌ CC1NC(=O)C1C(F)F + CF	4.3	3.2	-2.3
O=C1NC(CF)C1C(F)F + ClCl ⇌ O=C1NC(CF)C1C(F)(F)Cl + Cl	-28.5	-27.6	20.3
O=C1NC(CF)C1C(F)F + ClCl ⇌ O=C1NC(Cl)(CF)C1C(F)F + Cl	-28.4	-27.2	20.0
CC(=O)Oc1ccc2nc(C(=O)O)[nH]c2c1 + C ⇌ CC(=O)Oc1ccc2nc(C)[nH]c2c1 + O=CO	7.6	4.7	-3.4
CC(=O)Oc1ccc2nc(C(=O)O)[nH]c2c1 ⇌ CC(=O)Oc1ccc2nc[nH]c2c1 + O=C=O	-2.7	-13.7	10.1
CC(=O)Oc1ccc2nc(C(=O)O)[nH]c2c1 + O ⇌ CC(=O)O + O=C(O)c1nc2ccc(O)cc2[nH]1	-2.2	-3.5	2.6
CC(=O)Oc1ccc2nc(C(=O)O)[nH]c2c1 + O[N+](=O)[O-] ⇌ CC(=O)Oc1ccc2nc(C(=O)O)[nH]c2c1[N+](=O)[O-] + O	-27.1	-24.8	18.2
CC(=O)Oc1ccc2nc(C(=O)O)[nH]c2c1 + CO ⇌ COC(=O)c1nc2ccc(OC(C)=O)cc2[nH]1 + O	-3.0	-2.0	1.5
CC(=O)Oc1ccc2nc(C(=O)O)[nH]c2c1 + C ⇌ CC + O=COc1ccc2nc(C(=O)O)[nH]c2c1	12.6	12.2	-8.9
CC(=O)Oc1ccc2nc(C(=O)O)[nH]c2c1 + ClCl ⇌ O=C(CCl)Oc1ccc2nc(C(=O)O)[nH]c2c1 + Cl	-22.2	-21.1	15.4
CC(=O)Oc1ccc2nc(C(=O)O)[nH]c2c1 + CN ⇌ CNC(=O)c1nc2ccc(OC(C)=O)cc2[nH]1 + O	-11.2	-10.8	7.9
COC(=O)CCP(C)(C)=O + C ⇌ CCCP(C)(C)=O + COC=O	10.1	7.4	-5.4
COC(=O)CCP(C)(C)=O + O ⇌ CO + CP(C)(=O)CCC(=O)O	3.8	3.1	-2.3
COC(=O)CCP(C)(C)=O + ClCl ⇌ CP(C)(=O)CCC(=O)OCCl + Cl	-28.6	-27.6	20.2
COC(=O)CCP(C)(C)=O + C ⇌ CCP(C)(C)=O + COC(C)=O	3.1	-0.3	0.2
COC(=O)CCP(C)(C)=O + ClCl ⇌ COC(=O)CC(Cl)P(C)(C)=O + Cl	-27.8	-27.5	20.2
CC(=O)Nc1ccccc1S + ClCl ⇌ CC(=O)Nc1ccc(Cl)cc1S + Cl	-28.7	-28.3	20.7
CC(=O)Nc1ccccc1S + ClCl ⇌ O=C(CCl)Nc1ccccc1S + Cl	-26.5	-25.4	18.6
CC(=O)Nc1ccccc1S + O[N+](=O)[O-] ⇌ CC(=O)Nc1ccc([N+](=O)[O-])cc1S + O	-30.4	-29.0	21.3
CC(=O)Nc1ccccc1S + C ⇌ CC + O=CNc1ccccc1S	8.8	8.6	-6.3
CC(=O)Nc1ccccc1S + O[N+](=O)[O-] ⇌ CC(=O)Nc1cc([N+](=O)[O-])ccc1S + O	-29.0	-27.7	20.3
CC(=O)Nc1ccccc1S + O ⇌ CC(=O)O + Nc1ccccc1S	0.8	-0.4	0.3
CC(=O)Nc1ccccc1S + ClCl ⇌ CC(=O)Nc1cc(Cl)ccc1S + Cl	-29.1	-28.6	21.0
OCCC1CCC(B(O)O)C1B(O)O + ClCl ⇌ OCCC1(Cl)CCC(B(O)O)C1B(O)O + Cl	-32.3	-32.2	23.6
OCCC1CCC(B(O)O)C1B(O)O + C ⇌ CC1CCC(B(O)O)C1B(O)O + CCO	6.3	3.6	-2.6
OCCC1CCC(B(O)O)C1B(O)O + ClCl ⇌ OCCC1C(Cl)CC(B(O)O)C1B(O)O + Cl	-29.3	-29.1	21.3
OCCC1CCC(B(O)O)C1B(O)O ⇌ C=CC1CCC(B(O)O)C1B(O)O + O	11.5	-0.9	0.6
OCCC1CCC(B(O)O)C1B(O)O ⇌ O=CCC1CCC(B(O)O)C1B(O)O + [H][H]	20.9	11.5	-8.5
OCCC1CCC(B(O)O)C1B(O)O + C ⇌ CCC1CCC(B(O)O)C1B(O)O + CO	11.7	8.1	-6.0
CSc1nc(NC(C)=O)c[nH]1 + O[N+](=O)[O-] ⇌ CSc1nc(NC(C)=O)c([N+](=O)[O-])[nH]1 + O	-28.1	-25.8	18.9
CSc1nc(NC(C)=O)c[nH]1 + C ⇌ CC + CSc1nc(NC=O)c[nH]1	8.8	8.6	-6.3
CSc1nc(NC(C)=O)c[nH]1 + ClCl ⇌ CSc1nc(NC(C)=O)c(Cl)[nH]1 + Cl	-21.5	-21.2	15.6
CSc1nc(NC(C)=O)c[nH]1 + O ⇌ CC(=O)O + CSc1nc(N)c[nH]1	5.7	4.0	-2.9
CSc1nc(NC(C)=O)c[nH]1 + OO ⇌ CC(=O)Nc1c[nH]c(S(C)=O)n1 + O	-50.2	-48.4	35.5
CSc1nc(NC(C)=O)c[nH]1 + ClCl ⇌ CSc1nc(NC(=O)CCl)c[nH]1 + Cl	-26.7	-25.7	18.8
CSc1nc(NC(C)=O)c[nH]1 + ClCl ⇌ CC(=O)Nc1c[nH]c(SCCl)n1 + Cl	-26.6	-25.6	18.7
CCC1CCC(C)(C(O)[N+](=O)[O-])CC1 + C ⇌ CCC1CCC(C)(C)CC1 + O=[N+]([O-])CO	7.2	4.3	-3.2
CCC1CCC(C)(C(O)[N+](=O)[O-])CC1 + ClCl ⇌ CCC1CCC(C)(C(O)[N+](=O)[O-])C(Cl)C1 + Cl	-29.3	-28.3	20.7
CCC1CCC(C)(C(O)[N+](=O)[O-])CC1 + ClCl ⇌ CCC1CCC(CCl)(C(O)[N+](=O)[O-])CC1 + Cl	-25.6	-24.6	18.1
CCC1CCC(C)(C(O)[N+](=O)[O-])CC1 + 3 [H][H] ⇌ CCC1CCC(C)(C(N)O)CC1 + 2 O	-104.9	-101.8	74.6
CCC1CCC(C)(C(O)[N+](=O)[O-])CC1 ⇌ CCC1CCC(C)(C(=O)[N+](=O)[O-])CC1 + [H][H]	20.4	11.1	-8.1